Bond lengths and angles (computed, isolated molecules, atoms numbered as in the SMILES, hydrogens last)

N[C@](O)(CC(F)(F)F)OC(F)(F)F:

| bond | length (Å) |
| --- | --- |
| N1-C2 | 1.432 |
| C2-O3 | 1.374 |
| C2-C4 | 1.528 |
| C4-C5 | 1.509 |
| C5-F6 | 1.345 |
| C5-F7 | 1.339 |
| C5-F8 | 1.329 |
| C2-O9 | 1.449 |
| O9-C10 | 1.345 |
| C10-F11 | 1.334 |
| C10-F12 | 1.336 |
| C10-F13 | 1.323 |

| angle | value (degrees) |
| --- | --- |
| N1-C2-O3 | 109.5 |
| N1-C2-C4 | 118.2 |
| N1-C2-O9 | 108.3 |
| O3-C2-C4 | 107.7 |
| O3-C2-O9 | 112.1 |
| C4-C2-O9 | 100.8 |
| C2-C4-C5 | 115.7 |
| C4-C5-F6 | 112.6 |
| C4-C5-F7 | 109.4 |
| C4-C5-F8 | 113.3 |
| F6-C5-F7 | 106.7 |
| F6-C5-F8 | 107.2 |
| F7-C5-F8 | 107.3 |
| C2-O9-C10 | 120.3 |

C[C@H](CC1CC1)OC(=O)CC(F)(F)F:

| bond | length (Å) |
| --- | --- |
| C1-C2 | 1.512 |
| C2-C3 | 1.514 |
| C3-C4 | 1.504 |
| C4-C5 | 1.502 |
| C5-C6 | 1.506 |
| C2-O7 | 1.454 |
| O7-C8 | 1.334 |
| C8=O9 | 1.203 |
| C8-C10 | 1.514 |
| C10-C11 | 1.509 |
| C11-F12 | 1.338 |
| C11-F13 | 1.334 |
| C11-F14 | 1.337 |
| C6-C4 | 1.500 |

| angle | value (degrees) |
| --- | --- |
| C1-C2-C3 | 113.4 |
| C1-C2-O7 | 109.2 |
| C3-C2-O7 | 105.7 |
| C2-C3-C4 | 113.1 |
| C3-C4-C5 | 118.9 |
| C3-C4-C6 | 119.3 |
| C5-C4-C6 | 60.2 |
| C4-C5-C6 | 59.8 |
| C5-C6-C4 | 60.0 |
| C2-O7-C8 | 116.3 |
| O7-C8-O9 | 125.4 |
| O7-C8-C10 | 110.8 |
| O9-C8-C10 | 123.7 |
| C8-C10-C11 | 112.0 |

Fc1ccc(-c2ccc(C(F)F)[nH]2)cc1:

| bond | length (Å) |
| --- | --- |
| F1-C2 | 1.342 |
| C2:C3 | 1.382 |
| C3:C4 | 1.389 |
| C4:C5 | 1.397 |
| C5-C6 | 1.461 |
| C6:C7 | 1.381 |
| C7:C8 | 1.416 |
| C8:C9 | 1.374 |
| C9-C10 | 1.474 |
| C10-F11 | 1.366 |
| C10-F12 | 1.366 |
| C9:N13 | 1.368 |
| C5:C14 | 1.398 |
| C14:C15 | 1.387 |
| C15:C2 | 1.384 |
| N13:C6 | 1.369 |

| angle | value (degrees) |
| --- | --- |
| F1-C2-C3 | 119.0 |
| F1-C2-C15 | 118.9 |
| C3-C2-C15 | 122.1 |
| C2-C3-C4 | 118.6 |
| C3-C4-C5 | 121.1 |
| C4-C5-C6 | 121.5 |
| C4-C5-C14 | 118.6 |
| C6-C5-C14 | 119.9 |
| C5-C6-C7 | 130.5 |
| C5-C6-N13 | 122.2 |
| C7-C6-N13 | 107.3 |
| C6-C7-C8 | 107.7 |
| C7-C8-C9 | 107.1 |
| C8-C9-C10 | 130.2 |

CC(C)(C)c1c(Cl)nnc(F)c1C(N)=O:

| bond | length (Å) |
| --- | --- |
| C1-C2 | 1.531 |
| C2-C3 | 1.537 |
| C2-C4 | 1.538 |
| C2-C5 | 1.535 |
| C5:C6 | 1.429 |
| C6-Cl7 | 1.733 |
| C6:N8 | 1.317 |
| N8:N9 | 1.334 |
| N9:C10 | 1.298 |
| C10-F11 | 1.330 |
| C10:C12 | 1.403 |
| C12-C13 | 1.514 |
| C13-N14 | 1.356 |
| C13=O15 | 1.211 |
| C12:C5 | 1.392 |

| angle | value (degrees) |
| --- | --- |
| C1-C2-C3 | 106.1 |
| C1-C2-C4 | 105.8 |
| C1-C2-C5 | 113.8 |
| C3-C2-C4 | 111.8 |
| C3-C2-C5 | 109.8 |
| C4-C2-C5 | 109.5 |
| C2-C5-C6 | 122.7 |
| C2-C5-C12 | 125.1 |
| C6-C5-C12 | 112.2 |
| C5-C6-Cl7 | 123.2 |
| C5-C6-N8 | 126.4 |
| Cl7-C6-N8 | 110.4 |
| C6-N8-N9 | 120.1 |
| N8-N9-C10 | 116.8 |

CC/C=C/CBr:

| bond | length (Å) |
| --- | --- |
| C1-C2 | 1.527 |
| C2-C3 | 1.495 |
| C3=C4 | 1.334 |
| C4-C5 | 1.481 |
| C5-Br6 | 1.963 |

| angle | value (degrees) |
| --- | --- |
| C1-C2-C3 | 111.8 |
| C2-C3-C4 | 124.7 |
| C3-C4-C5 | 123.0 |
| C4-C5-Br6 | 110.7 |

C[Si](C)(C)c1ccc(C(=O)Nc2ccccc2)s1:

| bond | length (Å) |
| --- | --- |
| C1-Si2 | 1.864 |
| Si2-C3 | 1.864 |
| Si2-C4 | 1.865 |
| Si2-C5 | 1.870 |
| C5:C6 | 1.379 |
| C6:C7 | 1.416 |
| C7:C8 | 1.370 |
| C8-C9 | 1.484 |
| C9=O10 | 1.217 |
| C9-N11 | 1.368 |
| N11-C12 | 1.405 |
| C12:C13 | 1.395 |
| C13:C14 | 1.391 |
| C14:C15 | 1.389 |
| C15:C16 | 1.391 |
| C16:C17 | 1.386 |
| C8:S18 | 1.720 |
| S18:C5 | 1.719 |
| C17:C12 | 1.397 |

| angle | value (degrees) |
| --- | --- |
| C1-Si2-C3 | 111.3 |
| C1-Si2-C4 | 110.1 |
| C1-Si2-C5 | 108.5 |
| C3-Si2-C4 | 110.5 |
| C3-Si2-C5 | 107.3 |
| C4-Si2-C5 | 109.1 |
| Si2-C5-C6 | 128.4 |
| Si2-C5-S18 | 122.1 |
| C6-C5-S18 | 109.4 |
| C5-C6-C7 | 114.1 |
| C6-C7-C8 | 112.5 |
| C7-C8-C9 | 124.2 |
| C7-C8-S18 | 110.6 |
| C9-C8-S18 | 125.2 |